# Enthalpies of isomers (computed, isolated molecules, 298.15 K, ±0.2 kcal/mol)

## C3H3N3OS

isomer: relative enthalpy (kcal/mol)
O/N=C/c1cnsn1: 0.0
O/N=C\c1cnsn1: 0.8

## C7H10

C=C/C=C/C(=C)C: 0.0
C=C/C=C\C(=C)C: 4.3

## C8H12O2S

C[S@](=O)/C=C/[C@H]1C[C@@H]1[C@@H]1CO1: 0.0
C[S@](=O)/C=C/[C@@H]1C[C@@H]1[C@@H]1CO1: 1.7
C[S@](=O)/C=C/[C@H]1C[C@H]1[C@@H]1CO1: 2.3
C[S@](=O)/C=C\[C@H]1C[C@H]1[C@H]1CO1: 3.0

## C13H19N

C/N=C(\CC(C)(C)C)c1ccccc1: 0.0
C/N=C(/CC(C)(C)C)c1ccccc1: 0.2